Enthalpies of isomers of C11H17N3O3S2 (computed, gas phase, 298.15 K, machine-learned potential, ±0.013 eV)

isomer: relative enthalpy (eV)
O=S(=O)(N[C@H]1CCC[C@@H]2CCO[C@H]2C1)c1nncs1: 0.057
O=S(=O)(N[C@H]1CCC[C@@H]2CCO[C@@H]2C1)c1nncs1: 0.009
O=S(=O)(N[C@H]1CCC[C@H]2CCO[C@@H]2C1)c1nncs1: 0.027
O=S(=O)(N[C@H]1CCC[C@H]2CCO[C@H]2C1)c1nncs1: 0.000